# Calculated effects of one substituent (isolated molecules, 298.15 K, machine-learned potential, ±2 kJ/mol)

## Bond dissociation enthalpy

{"substituent": "bromo", "molecule": "O=C(OCBr)c1cccc([N+](=O)[O-])c1", "product": "O=[C]c1cccc([N+](=O)[O-])c1 + [O]CBr", "bond_dissociation_enthalpy_kj_per_mol": 406.0}
{"substituent": "chloro", "molecule": "O=C(OCCl)c1cccc([N+](=O)[O-])c1", "product": "O=[C]c1cccc([N+](=O)[O-])c1 + [O]CCl", "bond_dissociation_enthalpy_kj_per_mol": 407.3}
{"substituent": "acetoxy", "molecule": "CC(=O)OCOC(=O)c1cccc([N+](=O)[O-])c1", "product": "CC(=O)OC[O] + O=[C]c1cccc([N+](=O)[O-])c1", "bond_dissociation_enthalpy_kj_per_mol": 408.6}
{"substituent": "methoxy", "molecule": "COCOC(=O)c1cccc([N+](=O)[O-])c1", "product": "COC[O] + O=[C]c1cccc([N+](=O)[O-])c1", "bond_dissociation_enthalpy_kj_per_mol": 410.8}
{"substituent": "methylthio", "molecule": "CSCOC(=O)c1cccc([N+](=O)[O-])c1", "product": "CSC[O] + O=[C]c1cccc([N+](=O)[O-])c1", "bond_dissociation_enthalpy_kj_per_mol": 412.0}
{"substituent": "carbamoyl", "molecule": "NC(=O)COC(=O)c1cccc([N+](=O)[O-])c1", "product": "NC(=O)C[O] + O=[C]c1cccc([N+](=O)[O-])c1", "bond_dissociation_enthalpy_kj_per_mol": 414.0}
{"substituent": "nitro", "molecule": "O=C(OC[N+](=O)[O-])c1cccc([N+](=O)[O-])c1", "product": "O=[C]c1cccc([N+](=O)[O-])c1 + [O]C[N+](=O)[O-]", "bond_dissociation_enthalpy_kj_per_mol": 416.3}
{"substituent": "acetyl", "molecule": "CC(=O)COC(=O)c1cccc([N+](=O)[O-])c1", "product": "CC(=O)C[O] + O=[C]c1cccc([N+](=O)[O-])c1", "bond_dissociation_enthalpy_kj_per_mol": 420.6}
{"substituent": "trifluoromethyl", "molecule": "O=C(OCC(F)(F)F)c1cccc([N+](=O)[O-])c1", "product": "O=[C]c1cccc([N+](=O)[O-])c1 + [O]CC(F)(F)F", "bond_dissociation_enthalpy_kj_per_mol": 421.0}
{"substituent": "cyano", "molecule": "N#CCOC(=O)c1cccc([N+](=O)[O-])c1", "product": "N#CC[O] + O=[C]c1cccc([N+](=O)[O-])c1", "bond_dissociation_enthalpy_kj_per_mol": 421.8}
{"substituent": "hydroxymethyl", "molecule": "O=C(OCCO)c1cccc([N+](=O)[O-])c1", "product": "O=[C]c1cccc([N+](=O)[O-])c1 + [O]CCO", "bond_dissociation_enthalpy_kj_per_mol": 423.1}
{"substituent": "aminomethyl", "molecule": "NCCOC(=O)c1cccc([N+](=O)[O-])c1", "product": "NCC[O] + O=[C]c1cccc([N+](=O)[O-])c1", "bond_dissociation_enthalpy_kj_per_mol": 425.4}
{"substituent": "vinyl", "molecule": "C=CCOC(=O)c1cccc([N+](=O)[O-])c1", "product": "C=CC[O] + O=[C]c1cccc([N+](=O)[O-])c1", "bond_dissociation_enthalpy_kj_per_mol": 425.4}
{"substituent": "H", "molecule": "COC(=O)c1cccc([N+](=O)[O-])c1", "product": "C[O] + O=[C]c1cccc([N+](=O)[O-])c1", "bond_dissociation_enthalpy_kj_per_mol": 425.8}
{"substituent": "isopropyl", "molecule": "CC(C)COC(=O)c1cccc([N+](=O)[O-])c1", "product": "CC(C)C[O] + O=[C]c1cccc([N+](=O)[O-])c1", "bond_dissociation_enthalpy_kj_per_mol": 426.1}
{"substituent": "ethyl", "molecule": "CCCOC(=O)c1cccc([N+](=O)[O-])c1", "product": "CCC[O] + O=[C]c1cccc([N+](=O)[O-])c1", "bond_dissociation_enthalpy_kj_per_mol": 426.5}
{"substituent": "methyl", "molecule": "CCOC(=O)c1cccc([N+](=O)[O-])c1", "product": "CC[O] + O=[C]c1cccc([N+](=O)[O-])c1", "bond_dissociation_enthalpy_kj_per_mol": 426.7}
{"substituent": "carboxy", "molecule": "O=C(O)COC(=O)c1cccc([N+](=O)[O-])c1", "product": "[O]CC(=O)O + O=[C]c1cccc([N+](=O)[O-])c1", "bond_dissociation_enthalpy_kj_per_mol": 427.5}
{"substituent": "acetamido", "molecule": "CC(=O)NCOC(=O)c1cccc([N+](=O)[O-])c1", "product": "CC(=O)NC[O] + O=[C]c1cccc([N+](=O)[O-])c1", "bond_dissociation_enthalpy_kj_per_mol": 428.3}
{"substituent": "methoxycarbonyl", "molecule": "COC(=O)COC(=O)c1cccc([N+](=O)[O-])c1", "product": "COC(=O)C[O] + O=[C]c1cccc([N+](=O)[O-])c1", "bond_dissociation_enthalpy_kj_per_mol": 431.4}

## Deprotonation enthalpy

{"substituent": "carboxy", "molecule": "CC(=O)CC#CCC(=O)O", "product": "CC(=O)[CH-]C#CCC(=O)O", "deprotonation_enthalpy_kj_per_mol": 1400.8}
{"substituent": "methylsulfonyl", "molecule": "CC(=O)CC#CCS(C)(=O)=O", "product": "CC(=O)[CH-]C#CCS(C)(=O)=O", "deprotonation_enthalpy_kj_per_mol": 1417.7}
{"substituent": "carbamoyl", "molecule": "CC(=O)CC#CCC(N)=O", "product": "CC(=O)[CH-]C#CCC(N)=O", "deprotonation_enthalpy_kj_per_mol": 1420.3}
{"substituent": "acetamido", "molecule": "CC(=O)CC#CCNC(C)=O", "product": "CC(=O)[CH-]C#CCNC(C)=O", "deprotonation_enthalpy_kj_per_mol": 1426.2}
{"substituent": "cyano", "molecule": "CC(=O)CC#CCC#N", "product": "CC(=O)[CH-]C#CCC#N", "deprotonation_enthalpy_kj_per_mol": 1433.9}
{"substituent": "fluoro", "molecule": "CC(=O)CC#CCF", "product": "CC(=O)[CH-]C#CCF", "deprotonation_enthalpy_kj_per_mol": 1435.7}
{"substituent": "hydroxymethyl", "molecule": "CC(=O)CC#CCCO", "product": "CC(=O)[CH-]C#CCCO", "deprotonation_enthalpy_kj_per_mol": 1442.7}
{"substituent": "hydroxy", "molecule": "CC(=O)CC#CCO", "product": "CC(=O)[CH-]C#CCO", "deprotonation_enthalpy_kj_per_mol": 1443.3}
{"substituent": "trifluoromethyl", "molecule": "CC(=O)CC#CCC(F)(F)F", "product": "CC(=O)[CH-]C#CCC(F)(F)F", "deprotonation_enthalpy_kj_per_mol": 1443.8}
{"substituent": "methoxy", "molecule": "COCC#CCC(C)=O", "product": "COCC#C[CH-]C(C)=O", "deprotonation_enthalpy_kj_per_mol": 1450.5}
{"substituent": "acetoxy", "molecule": "CC(=O)CC#CCOC(C)=O", "product": "CC(=O)[CH-]C#CCOC(C)=O", "deprotonation_enthalpy_kj_per_mol": 1452.2}
{"substituent": "mercapto", "molecule": "CC(=O)CC#CCS", "product": "CC(=O)[CH-]C#CCS", "deprotonation_enthalpy_kj_per_mol": 1456.9}
{"substituent": "amino", "molecule": "CC(=O)CC#CCN", "product": "CC(=O)[CH-]C#CCN", "deprotonation_enthalpy_kj_per_mol": 1459.9}
{"substituent": "methoxycarbonyl", "molecule": "COC(=O)CC#CCC(C)=O", "product": "COC(=O)CC#C[CH-]C(C)=O", "deprotonation_enthalpy_kj_per_mol": 1461.9}
{"substituent": "ethynyl", "molecule": "C#CCC#CCC(C)=O", "product": "C#CCC#C[CH-]C(C)=O", "deprotonation_enthalpy_kj_per_mol": 1463.2}
{"substituent": "phenyl", "molecule": "CC(=O)CC#CCc1ccccc1", "product": "CC(=O)[CH-]C#CCc1ccccc1", "deprotonation_enthalpy_kj_per_mol": 1467.2}
{"substituent": "cyclopropyl", "molecule": "CC(=O)CC#CCC1CC1", "product": "CC(=O)[CH-]C#CCC1CC1", "deprotonation_enthalpy_kj_per_mol": 1467.9}
{"substituent": "vinyl", "molecule": "C=CCC#CCC(C)=O", "product": "C=CCC#C[CH-]C(C)=O", "deprotonation_enthalpy_kj_per_mol": 1467.9}
{"substituent": "benzyl", "molecule": "CC(=O)CC#CCCc1ccccc1", "product": "CC(=O)[CH-]C#CCCc1ccccc1", "deprotonation_enthalpy_kj_per_mol": 1467.9}
{"substituent": "H", "molecule": "CC#CCC(C)=O", "product": "CC#C[CH-]C(C)=O", "deprotonation_enthalpy_kj_per_mol": 1480.1}

## Proton affinity

{"substituent": "cyano", "molecule": "N#CN1CCN(F)CC1", "product": "N#C[NH+]1CCN(F)CC1", "proton_affinity_kj_per_mol": 782.3}
{"substituent": "nitro", "molecule": "O=[N+]([O-])N1CCN(F)CC1", "product": "O=[N+]([O-])[NH+]1CCN(F)CC1", "proton_affinity_kj_per_mol": 801.3}
{"substituent": "chloro", "molecule": "FN1CCN(Cl)CC1", "product": "FN1CC[NH+](Cl)CC1", "proton_affinity_kj_per_mol": 859.4}
{"substituent": "mercapto", "molecule": "FN1CCN(S)CC1", "product": "FN1CC[NH+](S)CC1", "proton_affinity_kj_per_mol": 871.6}
{"substituent": "bromo", "molecule": "FN1CCN(Br)CC1", "product": "FN1CC[NH+](Br)CC1", "proton_affinity_kj_per_mol": 872.9}
{"substituent": "hydroxy", "molecule": "ON1CCN(F)CC1", "product": "O[NH+]1CCN(F)CC1", "proton_affinity_kj_per_mol": 879.5}
{"substituent": "methylthio", "molecule": "CSN1CCN(F)CC1", "product": "CS[NH+]1CCN(F)CC1", "proton_affinity_kj_per_mol": 895.6}
{"substituent": "methoxy", "molecule": "CON1CCN(F)CC1", "product": "CO[NH+]1CCN(F)CC1", "proton_affinity_kj_per_mol": 897.2}
{"substituent": "vinyl", "molecule": "C=CN1CCN(F)CC1", "product": "C=C[NH+]1CCN(F)CC1", "proton_affinity_kj_per_mol": 902.0}
{"substituent": "acetoxy", "molecule": "CC(=O)ON1CCN(F)CC1", "product": "CC(=O)O[NH+]1CCN(F)CC1", "proton_affinity_kj_per_mol": 909.2}
{"substituent": "amino", "molecule": "NN1CCN(F)CC1", "product": "N[NH+]1CCN(F)CC1", "proton_affinity_kj_per_mol": 910.3}
{"substituent": "hydroxymethyl", "molecule": "OCN1CCN(F)CC1", "product": "OC[NH+]1CCN(F)CC1", "proton_affinity_kj_per_mol": 918.9}
{"substituent": "H", "molecule": "FN1CCNCC1", "product": "FN1CC[NH2+]CC1", "proton_affinity_kj_per_mol": 918.9}
{"substituent": "cyclopropyl", "molecule": "FN1CCN(C2CC2)CC1", "product": "FN1CC[NH+](C2CC2)CC1", "proton_affinity_kj_per_mol": 930.9}
{"substituent": "methyl", "molecule": "CN1CCN(F)CC1", "product": "C[NH+]1CCN(F)CC1", "proton_affinity_kj_per_mol": 933.4}
{"substituent": "ethyl", "molecule": "CCN1CCN(F)CC1", "product": "CC[NH+]1CCN(F)CC1", "proton_affinity_kj_per_mol": 940.9}
{"substituent": "benzyl", "molecule": "FN1CCN(Cc2ccccc2)CC1", "product": "FN1CC[NH+](Cc2ccccc2)CC1", "proton_affinity_kj_per_mol": 948.8}
{"substituent": "aminomethyl", "molecule": "NCN1CCN(F)CC1", "product": "NC[NH+]1CCN(F)CC1", "proton_affinity_kj_per_mol": 949.1}
{"substituent": "isopropyl", "molecule": "CC(C)N1CCN(F)CC1", "product": "CC(C)[NH+]1CCN(F)CC1", "proton_affinity_kj_per_mol": 950.6}
{"substituent": "tert-butyl", "molecule": "CC(C)(C)N1CCN(F)CC1", "product": "CC(C)(C)[NH+]1CCN(F)CC1", "proton_affinity_kj_per_mol": 958.5}